Relaxed molecules, calculated positions (Å). Atoms in the order of the SMILES, hydrogens last

FC/C=C\c1ccc(Cl)cc1:

C3=C4 Z: C2 and C5 on the same side

atom x y z
F1 2.271 -1.431 1.887
C2 1.973 -1.789 0.568
C3 0.592 -2.343 0.473
C4 -0.505 -1.633 0.174
C5 -0.591 -0.184 -0.064
C6 -1.492 0.290 -1.023
C7 -1.606 1.645 -1.296
C8 -0.823 2.543 -0.582
Cl9 -0.964 4.237 -0.906
C10 0.058 2.105 0.396
C11 0.170 0.744 0.654
H12 2.090 -0.896 -0.043
H13 2.711 -2.532 0.271
H14 0.480 -3.406 0.640
H15 -1.439 -2.174 0.069
H16 -2.103 -0.415 -1.572
H17 -2.295 2.007 -2.043
H18 0.641 2.823 0.955
H19 0.829 0.407 1.440

CSc1cccc(CCCl)c1:

atom x y z
C1 1.721 3.283 -1.672
S2 2.240 1.707 -0.985
C3 0.739 1.048 -0.352
C4 -0.496 1.690 -0.424
C5 -1.624 1.077 0.116
C6 -1.534 -0.167 0.722
C7 -0.301 -0.820 0.798
C8 -0.204 -2.194 1.403
C9 -0.547 -3.245 0.362
Cl10 -0.460 -4.890 1.056
C11 0.822 -0.209 0.258
H12 1.317 3.935 -0.901
H13 0.998 3.146 -2.471
H14 2.622 3.734 -2.081
H15 -0.590 2.660 -0.886
H16 -2.577 1.584 0.062
H17 -2.415 -0.632 1.144
H18 0.803 -2.378 1.778
H19 -0.892 -2.290 2.244
H20 0.148 -3.216 -0.473
H21 -1.557 -3.114 -0.013
H22 1.783 -0.707 0.316

C=C/C=C(\CC(C)=O)C(=O)CC(C)=O:

C3=C4 E: C2 and C9 on opposite sides

atom x y z
C1 -3.529 -0.714 -1.065
C2 -2.513 0.158 -0.995
C3 -1.522 0.078 0.059
C4 -0.456 0.902 0.185
C5 -0.185 2.031 -0.775
C6 0.357 1.530 -2.105
C7 1.668 0.790 -2.072
O8 -0.256 1.711 -3.134
C9 0.556 0.672 1.238
O10 1.612 1.284 1.232
C11 0.308 -0.379 2.312
C12 0.691 -1.759 1.793
C13 2.163 -2.038 1.675
O14 -0.155 -2.571 1.494
H15 -3.636 -1.503 -0.333
H16 -4.263 -0.659 -1.855
H17 -2.407 0.927 -1.749
H18 -1.655 -0.733 0.767
H19 0.560 2.689 -0.327
H20 -1.090 2.597 -0.979
H21 2.412 1.360 -1.517
H22 2.003 0.594 -3.085
H23 1.533 -0.155 -1.545
H24 -0.730 -0.403 2.630
H25 0.954 -0.113 3.147
H26 2.576 -2.164 2.677
H27 2.677 -1.189 1.225
H28 2.325 -2.944 1.099

O=C1NC(=O)[C@H](CO)[C@H]1S:

C6 [C@H]: H12, C7, C9 anticlockwise seen from C4

atom x y z
O1 2.494 1.758 -0.206
C2 1.596 0.963 -0.269
N3 1.401 0.048 -1.291
C4 0.305 -0.770 -1.114
O5 -0.111 -1.562 -1.929
C6 -0.281 -0.481 0.256
C7 -1.799 -0.364 0.183
O8 -2.401 -1.585 -0.165
C9 0.445 0.786 0.711
S10 1.026 0.661 2.417
H11 1.983 0.015 -2.113
H12 -0.029 -1.329 0.897
H13 -2.185 -0.085 1.162
H14 -2.066 0.432 -0.523
H15 -1.981 -1.888 -0.978
H16 -0.203 1.659 0.604
H17 1.810 1.744 2.359

CNC(=O)Nc1cccs1:

atom x y z
C1 0.710 -1.368 -2.562
N2 0.150 -0.662 -1.430
C3 -0.528 0.495 -1.634
O4 -0.816 0.922 -2.737
N5 -0.929 1.167 -0.482
C6 -0.445 0.895 0.802
C7 -0.913 -0.042 1.683
C8 -0.159 -0.086 2.886
C9 0.863 0.820 2.900
S10 0.937 1.719 1.446
H11 1.553 -0.833 -3.000
H12 1.042 -2.348 -2.230
H13 -0.051 -1.489 -3.326
H14 0.468 -0.877 -0.503
H15 -1.300 2.079 -0.681
H16 -1.770 -0.659 1.463
H17 -0.375 -0.747 3.711
H18 1.565 1.014 3.692

OB(O)[C@H]1CC[C@@H]1Cl:

atom x y z
O1 1.650 1.420 -0.590
B2 1.273 0.780 0.559
O3 1.822 1.023 1.785
C4 0.104 -0.258 0.453
C5 -1.353 0.277 0.254
C6 -1.630 -0.935 -0.664
C7 -0.116 -1.020 -0.865
Cl8 0.623 -2.632 -1.020
H9 2.353 2.064 -0.494
H10 2.510 1.690 1.804
H11 0.105 -0.966 1.281
H12 -1.362 1.211 -0.304
H13 -1.962 0.379 1.147
H14 -2.253 -0.804 -1.545
H15 -1.981 -1.786 -0.083
H16 0.218 -0.440 -1.720

N#C[C@](N)(C=O)CS:

atom x y z
N1 0.524 -0.659 -2.817
C2 0.331 -0.332 -1.723
C3 0.063 0.067 -0.323
N4 -0.863 1.169 -0.208
C5 1.418 0.494 0.268
O6 1.697 1.645 0.460
C7 -0.443 -1.169 0.433
S8 -0.526 -0.870 2.211
H9 -1.564 1.144 -0.934
H10 -0.355 2.044 -0.264
H11 2.117 -0.330 0.473
H12 0.245 -2.002 0.290
H13 -1.414 -1.463 0.038
H14 -1.231 0.262 2.098

CP(C)[C@H](Cl)CCC1CC1:

C4 [C@H]: H17, Cl5, C6 anticlockwise seen from P2

atom x y z
C1 1.695 -1.406 -2.205
P2 0.218 -0.423 -2.661
C3 0.979 0.777 -3.815
C4 0.005 0.627 -1.152
Cl5 1.490 1.540 -0.667
C6 -0.503 -0.183 0.031
C7 -0.968 0.661 1.210
C8 -1.439 -0.188 2.359
C9 -1.367 0.354 3.755
C10 -0.419 -0.731 3.318
H11 2.519 -0.773 -1.877
H12 2.007 -1.977 -3.078
H13 1.445 -2.114 -1.415
H14 1.244 0.253 -4.733
H15 0.257 1.552 -4.068
H16 1.871 1.240 -3.394
H17 -0.718 1.403 -1.411
H18 -1.336 -0.795 -0.328
H19 0.280 -0.870 0.359
H20 -1.769 1.330 0.882
H21 -0.146 1.295 1.550
H22 -2.278 -0.837 2.142
H23 -2.150 0.089 4.449
H24 -0.967 1.349 3.878
H25 0.612 -0.453 3.148
H26 -0.563 -1.722 3.722